Distorted molecules, calculated positions (Å) and forces (eV/Å, ±0.009). Atoms in the order of the SMILES, hydrogens last

CO/C=C/C(=O)OCc1ccc(OC)cc1

Energy above the relaxed shape: 6.337 eV

| atom | x (Å) | y (Å) | z (Å) | Fx (eV/Å) | Fy (eV/Å) | Fz (eV/Å) |
| --- | --- | --- | --- | --- | --- | --- |
| C1 | -5.609 | 0.206 | -0.237 | 1.293 | 1.088 | 4.509 |
| O2 | -4.846 | 0.773 | -1.213 | 0.620 | 1.190 | -3.315 |
| C3 | -3.584 | 0.322 | -1.639 | -3.752 | 0.983 | 2.862 |
| C4 | -2.999 | -0.565 | -0.883 | 3.238 | -2.979 | 0.122 |
| C5 | -1.557 | -0.940 | -1.319 | -4.122 | 2.661 | 1.545 |
| O6 | -1.040 | -0.311 | -2.218 | 0.836 | -1.665 | 0.495 |
| O7 | -1.048 | -1.812 | -0.414 | -1.969 | 0.877 | -3.073 |
| C8 | 0.205 | -2.107 | -0.885 | 3.504 | -2.587 | 11.193 |
| C9 | 1.125 | -1.214 | -0.029 | 3.793 | 3.259 | -0.162 |
| C10 | 1.669 | -1.350 | 1.360 | -9.018 | -8.603 | -6.105 |
| C11 | 2.546 | -0.617 | 1.792 | 8.026 | 5.633 | 9.482 |
| C12 | 3.037 | 0.515 | 1.184 | 2.941 | 0.790 | 5.986 |
| O13 | 3.883 | 1.408 | 1.895 | -2.200 | -2.954 | 0.866 |
| C14 | 4.238 | 2.557 | 1.306 | 7.289 | 0.205 | -1.575 |
| C15 | 2.641 | 0.724 | 0.014 | 0.780 | 5.476 | -6.547 |
| C16 | 1.784 | -0.084 | -0.604 | -5.250 | -3.170 | -5.360 |
| H17 | -6.616 | 0.648 | -0.145 | 0.649 | 0.203 | -0.673 |
| H18 | -5.750 | -0.860 | -0.293 | 0.397 | -0.532 | -0.024 |
| H19 | -5.044 | 0.556 | 0.857 | -1.607 | -1.511 | -2.529 |
| H20 | -3.172 | 0.934 | -2.393 | 0.248 | 0.200 | -0.756 |
| H21 | -3.419 | -1.141 | -0.036 | 0.103 | 0.762 | -0.776 |
| H22 | 0.446 | -3.087 | -0.273 | -0.507 | 0.950 | -2.070 |
| H23 | 0.454 | -2.150 | -1.819 | 0.659 | 0.012 | -5.503 |
| H24 | 1.278 | -2.287 | 1.803 | 0.495 | 0.862 | 0.570 |
| H25 | 2.950 | -0.638 | 2.957 | -1.090 | -0.574 | -2.927 |
| H26 | 5.031 | 3.087 | 2.052 | -1.950 | -1.221 | -1.744 |
| H27 | 5.018 | 2.216 | 0.250 | -2.249 | 1.419 | 2.705 |
| H28 | 3.555 | 3.279 | 1.005 | -1.781 | 0.821 | -0.544 |
| H29 | 3.018 | 1.649 | -0.514 | -0.603 | -1.231 | 0.358 |
| H30 | 1.414 | 0.146 | -1.751 | 1.226 | -0.367 | 2.990 |

O=C(O)CSCc1ccc(C(F)(F)F)cc1

Energy above the relaxed shape: 1.591 eV

| atom | x (Å) | y (Å) | z (Å) | Fx (eV/Å) | Fy (eV/Å) | Fz (eV/Å) |
| --- | --- | --- | --- | --- | --- | --- |
| O1 | -1.695 | 2.570 | -1.289 | 1.019 | 0.423 | -2.653 |
| C2 | -2.145 | 2.724 | -0.220 | -1.352 | -1.866 | 4.237 |
| O3 | -3.038 | 3.639 | 0.177 | 0.369 | 0.764 | -1.123 |
| C4 | -1.884 | 1.795 | 0.959 | 4.581 | -2.057 | -4.398 |
| S5 | -0.311 | 2.323 | 1.765 | -0.794 | -0.575 | -0.081 |
| C6 | 0.869 | 1.816 | 0.504 | 0.730 | 2.059 | -1.449 |
| C7 | 0.916 | 0.357 | 0.113 | -0.288 | 2.435 | 0.964 |
| C8 | 0.389 | -0.051 | -1.097 | 2.078 | -3.215 | 2.458 |
| C9 | 0.476 | -1.407 | -1.397 | 0.202 | -1.102 | 1.904 |
| C10 | 0.938 | -2.378 | -0.464 | 0.019 | 5.243 | 2.822 |
| C11 | 0.953 | -3.784 | -0.668 | 0.232 | -0.667 | -2.640 |
| F12 | 0.434 | -4.466 | 0.262 | -2.059 | -1.612 | 3.164 |
| F13 | 2.166 | -4.253 | -0.782 | 2.431 | -0.439 | -0.465 |
| F14 | 0.319 | -4.125 | -1.792 | -0.528 | -0.049 | -0.964 |
| C15 | 1.348 | -1.888 | 0.865 | 0.392 | 0.847 | -2.548 |
| C16 | 1.413 | -0.474 | 1.084 | -0.182 | -3.631 | 0.110 |
| H17 | -3.066 | 4.198 | -0.609 | -0.616 | 0.607 | 0.050 |
| H18 | -2.571 | 1.762 | 1.661 | -3.423 | 0.205 | 3.173 |
| H19 | -1.739 | 0.703 | 0.520 | -0.179 | 2.177 | 0.953 |
| H20 | 0.696 | 2.497 | -0.404 | 0.248 | -1.120 | 1.136 |
| H21 | 1.816 | 2.199 | 0.967 | -0.561 | -0.657 | -0.502 |
| H22 | 0.003 | 0.598 | -1.751 | -1.412 | 2.397 | -2.282 |
| H23 | 0.033 | -1.772 | -2.261 | -0.471 | -0.523 | -1.677 |
| H24 | 1.805 | -2.570 | 1.569 | -0.303 | -0.063 | 0.116 |
| H25 | 1.789 | -0.164 | 2.054 | -0.133 | 0.419 | -0.301 |